Computed conformers (isolated molecules, atoms numbered as in the SMILES, hydrogens last, ±0.004 eV):

C=C(C)/C=C\[C@@H]1C[C@@H]1c1ccccc1:

conformer,shape,energy above the lowest (eV)
1,C1-C2-C4-C5 -180°; C4-C5-C6-C7 -149°; C7-C8-C9-C10 38°,0.000
2,C1-C2-C4-C5 180°; C4-C5-C6-C7 -152°; C7-C8-C9-C10 -144°,0.000
3,C1-C2-C4-C5 -42°; C4-C5-C6-C7 -160°; C7-C8-C9-C10 -136°,0.001
4,C1-C2-C4-C5 179°; C4-C5-C6-C7 -152°; C7-C8-C9-C10 -149°,0.002
5,C1-C2-C4-C5 178°; C4-C5-C6-C7 163°; C7-C8-C9-C10 164°,0.031

C=C(C)/C=C\[C@@H]1C[C@H]1c1ccccc1:

conformer,shape,energy above the lowest (eV)
1,C1-C2-C4-C5 -41°; C4-C5-C6-C7 -167°; C7-C8-C9-C10 -152°,0.000
2,C1-C2-C4-C5 -180°; C4-C5-C6-C7 -155°; C7-C8-C9-C10 -153°,0.007
3,C1-C2-C4-C5 180°; C4-C5-C6-C7 -155°; C7-C8-C9-C10 -37°,0.043
4,C1-C2-C4-C5 46°; C4-C5-C6-C7 -141°; C7-C8-C9-C10 122°,0.065
5,C1-C2-C4-C5 45°; C4-C5-C6-C7 -139°; C7-C8-C9-C10 116°,0.066

C=C[C@@H]1C[C@@H]1C(C)=O:

conformer,shape,energy above the lowest (eV)
1,C1-C2-C3-C4 -148°; C4-C5-C6-C7 165°,0.000
2,C1-C2-C3-C4 -8°; C4-C5-C6-C7 177°,0.088
3,C1-C2-C3-C4 -30°; C4-C5-C6-C7 -8°,0.161